Bond lengths and angles (calculated, gas phase, atoms numbered as in the SMILES, hydrogens last)

**C#C/C=C/C=C\F**

bond: length (Å)
- C1#C2: 1.208
- C2-C3: 1.421
- C3=C4: 1.346
- C4-C5: 1.446
- C5=C6: 1.333
- C6-F7: 1.341

angle: value (degrees)
- C1-C2-C3: 178.8
- C2-C3-C4: 123.2
- C3-C4-C5: 122.4
- C4-C5-C6: 124.3
- C5-C6-F7: 121.6

**C#C/C=C\C=C/F**

bond: length (Å)
- C1#C2: 1.208
- C2-C3: 1.423
- C3=C4: 1.348
- C4-C5: 1.446
- C5=C6: 1.332
- C6-F7: 1.342

angle: value (degrees)
- C1-C2-C3: 179.0
- C2-C3-C4: 123.8
- C3-C4-C5: 123.8
- C4-C5-C6: 123.9
- C5-C6-F7: 121.7

**C#C/C=C\C=C\F**

bond: length (Å)
- C1#C2: 1.208
- C2-C3: 1.423
- C3=C4: 1.348
- C4-C5: 1.445
- C5=C6: 1.332
- C6-F7: 1.337

angle: value (degrees)
- C1-C2-C3: 179.3
- C2-C3-C4: 123.7
- C3-C4-C5: 124.4
- C4-C5-C6: 121.0
- C5-C6-F7: 121.6